# Enthalpies of isomers of C8H15NO (computed, gas phase, 298.15 K, ±0.009 eV)

{"isomer": "CC(C)[C@@H]1CC[C@H](N)C1=O", "enthalpy_above_the_lowest_of_these_ev": 0.024}
{"isomer": "CC(C)[C@@H]1CC[C@@H](N)C1=O", "enthalpy_above_the_lowest_of_these_ev": 0.000}